Geometry (computed, isolated molecules, Å, at the energy minimum)

37
C12H19F3O3
H -1.6952 1.4546 2.9966
C 0.5482 2.2663 -0.0076
O -2.6563 1.3358 0.2310
H 1.9274 -0.1590 -0.4752
H -1.9254 -0.7258 -1.1356
C 0.9193 0.1285 2.2922
C 1.1958 0.1558 -1.2297
H 3.2729 -0.2367 -2.8497
C -0.7071 0.0006 0.4509
H -2.5216 -2.9274 -0.1249
H 3.7467 0.7829 -1.4694
C 0.0628 0.9125 -0.5386
F 1.8357 2.2654 0.3690
C -2.1470 -2.1074 0.4867
H -3.3111 0.8528 2.6157
C -0.1688 -1.9551 -1.0487
C -1.2921 -1.1812 -0.3702
H -0.6733 1.1843 -1.2965
H -1.9556 -0.2862 2.8978
H 1.4791 -1.6175 -2.4043
C 0.6522 -1.0601 -1.9631
H 1.1837 -0.5318 3.1138
C -2.2491 0.6721 2.4774
O 0.0699 -0.6314 1.4496
O 1.8069 1.0568 -2.1332
C 3.1588 0.7488 -2.3910
H 0.4664 -2.4023 -0.2819
F -0.1516 2.6793 1.0679
H -1.5590 -2.5291 1.3000
C -1.9355 0.7518 1.0088
F 0.4139 3.2170 -0.9288
H -0.6030 -2.7741 -1.6245
H 3.5294 1.5024 -3.0792
H -3.0105 -1.5951 0.9107
H 0.0325 -0.6924 -2.7849
H 1.8286 0.4306 1.7749
H 0.4322 1.0146 2.6939
SMILES: CO[C@@H]1CC[C@@H](C)[C@](OC)(C(C)=O)[C@H]1C(F)(F)F

37
C12H19F3O3
H -1.9615 -0.5535 0.3083
F -0.5247 1.6648 2.2234
H 2.3734 1.0204 -0.4971
C -0.4389 0.5438 -0.6277
O -2.5656 0.3822 -1.7037
H 0.7684 -3.0403 0.8043
O 0.8027 -0.7600 2.1112
F -2.1496 0.3395 2.6843
H 1.6157 0.9372 1.1100
C 1.0201 -1.5780 -0.7771
H 0.2075 0.6546 -3.3318
C -1.6013 2.5490 -1.8727
O 0.3932 1.6626 -0.4172
C -1.4940 0.9378 1.6750
H 1.2200 -0.7822 -3.3905
C -1.0327 -0.0964 0.6627
H 1.8993 -1.1114 -0.3334
C -0.2795 -1.2499 1.3390
H 1.9498 -1.1304 3.7271
H -2.4827 2.7524 -2.4727
C 0.8737 0.0235 -2.7438
F -2.3564 1.8020 1.1146
C 0.1633 -0.5637 -1.5307
H -0.7102 -1.1156 -1.8908
H 1.4672 -2.5926 2.8490
C -1.6415 1.1156 -1.4324
H -0.6762 -2.7397 -0.1466
H -0.9927 -1.7302 2.0173
C 1.1363 -1.6082 3.1892
H -0.6918 2.7486 -2.4356
H 2.0181 2.5088 0.3900
H 1.7355 0.6240 -2.4603
C 0.1964 -2.2587 0.3037
H 0.2837 -1.7330 3.8620
H -1.5741 3.1965 -0.9985
H 1.3800 -2.3201 -1.4922
C 1.6688 1.5007 0.1833
SMILES: CO[C@@H]1CC[C@H](C)[C@@](OC)(C(C)=O)[C@@H]1C(F)(F)F

24
C6H10N4O3S
O 2.2045 -0.3536 1.5002
H -0.9828 -3.3891 0.7094
H -1.8252 -2.4954 1.9930
H 0.0850 0.2680 -2.2069
C -2.2412 0.1912 1.4297
H 1.3778 -1.1514 -0.7666
O 2.2506 1.8589 0.3558
O -0.5590 -1.4251 0.7438
S 1.6805 0.5685 0.5527
C -0.0172 0.8526 0.9692
N -1.7160 2.4314 1.6046
N 1.8348 0.1764 -3.2898
H -3.0326 -0.5358 1.5306
C -1.5054 -2.4715 0.9525
N -2.5993 1.4451 1.6953
H 1.2407 1.5667 -1.8840
C -0.4642 2.1379 1.2530
H -2.3680 -2.3522 0.2980
H 1.7302 -0.7991 -3.5286
H 0.2230 2.9695 1.1951
N 1.6657 -0.1884 -0.8809
H 2.8223 0.3698 -3.1980
C 1.1421 0.5018 -2.0766
C -0.9464 -0.1761 1.0483
SMILES: COc1cnncc1S(=O)(=O)NCN